Bonds broken and formed, calculated (gas phase, 298.15 K, bond dissociation enthalpies in kJ/mol, from a machine-learned potential, ±2 kJ/mol)

CC(=O)OCN(C)C + water, O -> methanol, CO + CN(C)COC=O; broken C-C in CC(=O)OCN(C)C 384.5, O-H in water, O 496.4; formed C-O in methanol, CO 384.1, C-H in CN(C)COC=O 405.2; ΔH 880.9 - 789.3 = 91.6 kJ/mol

[N-]=[N+]=NC=CCO + hydrogen, [H][H] -> methanol, CO + C=CN=[N+]=[N-]; broken C-C in [N-]=[N+]=NC=CCO 414.9, H-H in hydrogen, [H][H] 435.4; formed C-H in methanol, CO 401.6, C-H in C=CN=[N+]=[N-] 472.9; ΔH 850.3 - 874.5 = -24.2 kJ/mol

CCC(CS(C)=O)=NC + hydrogen chloride, Cl -> chloromethane, CCl + CCC(=N)CS(C)=O; broken C-N in CCC(CS(C)=O)=NC 301.7, Cl-H in hydrogen chloride, Cl 431.1; formed C-Cl in chloromethane, CCl 349.7, N-H in CCC(=N)CS(C)=O 383.4; ΔH 732.8 - 733.1 = -0.3 kJ/mol

O=C(O)CC(=O)Br + chloromethane, CCl -> methane, C + O=C(O)C(Cl)C(=O)Br; broken H-C in O=C(O)CC(=O)Br 394.3, C-Cl in chloromethane, CCl 349.7; formed H-C in methane, C 438.0, C-Cl in O=C(O)C(Cl)C(=O)Br 294.7; ΔH 744.0 - 732.7 = 11.3 kJ/mol

COC=CCOO + water, O -> OC=CCOO + methanol, CO; broken C-O in COC=CCOO 427.3, O-H in water, O 496.4; formed C-O in OC=CCOO 469.2, O-H in methanol, CO 438.1; ΔH 923.7 - 907.3 = 16.4 kJ/mol